**Computed tautomeric equilibria (gas phase, 298.15 K, machine-learned potential, ±0.016 eV)**

tautomer A           tautomer B       ΔH (A to B) (eV)  ΔG (A to B) (eV)
CP(C)n1cnc(=N)[nH]1  CP(C)n1cnc(N)n1  -1.173            -1.171
CCCc1cnc[nH]1        CCCc1c[nH]cn1    -0.028            -0.035
N=C(O)NBr            NC(=O)NBr        -0.666            -0.688
NC(O)=NBr            NC(=O)NBr        -0.277            -0.297
O=NC1=NONN1          ONc1nnon1        -2.010            -2.013
O=NC1=NNON1          ONc1nnon1        -2.339            -2.338
ON=c1nno[nH]1        ONc1nnon1        -0.629            -0.638
C#CCC=C(N)C#CC       C#CCCC(=N)C#CC   -0.123            -0.131
CC(=O)OCC(O)N=O      CC(=O)OCC(=O)NO  -1.086            -1.062
CC(=O)OC=C(O)NO      CC(=O)OCC(=O)NO  -0.982            -0.990
C=C(O)OCC(=O)NO      CC(=O)OCC(=O)NO  -1.128            -1.141
C=C(O)OCC(O)=NO      CC(=O)OCC(=O)NO  -1.260            -1.260
CCN=c1nns[nH]1       CCNc1nnsn1       -1.204            -1.186